Vibrations, calculated (isolated molecules, harmonic)

**CC(C)(C)COC(=O)CCCO, C9H18O3**

Frequencies (harmonic, cm-1): 33, 52, 68, 82, 124, 145, 211, 227, 254, 262, 278, 289, 304, 313, 363, 378, 408, 434, 454, 497, 566, 607, 669, 763, 826, 882, 911, 933, 948, 954, 957, 963, 970, 1020, 1045, 1061, 1091, 1106, 1126, 1184, 1225, 1246, 1257, 1268, 1301, 1308, 1347, 1376, 1387, 1401, 1404, 1408, 1422, 1439, 1444, 1464, 1485, 1486, 1489, 1495, 1497, 1513, 1516, 1525, 1529, 1776, 3018, 3025, 3028, 3032, 3049, 3054, 3066, 3076, 3098, 3099, 3102, 3106, 3106, 3110, 3116, 3120, 3131, 3795
Zero-point energy: 699 kJ/mol
Entropy at 298.15 K (vibrations below 60 cm^-1 counted as 60): 490.6 J/(mol K)
Rotational constants (GHz): 1.744, 0.495, 0.460

**CC[C@](C)(Oc1nnc[nH]1)[C@@]1(OC(F)(F)F)CC[C@H]1[C@H](O)OC, C13H20F3N3O4**

Frequencies (harmonic, cm-1): 15, 45, 54, 66, 73, 78, 89, 105, 108, 135, 137, 162, 166, 198, 209, 226, 230, 254, 270, 292, 303, 318, 334, 342, 351, 355, 378, 424, 450, 461, 491, 521, 537, 550, 585, 590, 628, 646, 669, 687, 705, 735, 737, 778, 794, 808, 832, 841, 878, 917, 936, 946, 969, 974, 1004, 1032, 1040, 1041, 1060, 1062, 1072, 1086, 1095, 1098, 1129, 1136, 1154, 1164, 1181, 1183, 1201, 1225, 1233, 1240, 1248, 1253, 1263, 1280, 1285, 1303, 1307, 1327, 1374, 1384, 1394, 1408, 1416, 1422, 1426, 1447, 1455, 1482, 1486, 1492, 1495, 1503, 1508, 1512, 1524, 1526, 1532, 1539, 1599, 3012, 3023, 3052, 3056, 3058, 3071, 3095, 3104, 3105, 3118, 3123, 3129, 3134, 3149, 3151, 3166, 3184, 3276, 3640, 3821
Zero-point energy: 906 kJ/mol
Entropy at 298.15 K (vibrations below 60 cm^-1 counted as 60): 658.1 J/(mol K)
Rotational constants (GHz): 0.404, 0.208, 0.164

**CC[C@](C)(Oc1nnc[nH]1)[C@@]1(OC(F)(F)F)CC[C@H]1[C@@H](O)OC, C13H20F3N3O4**

Frequencies (harmonic, cm-1): 45, 47, 57, 65, 77, 84, 97, 106, 113, 133, 155, 162, 190, 193, 196, 224, 244, 252, 269, 282, 305, 315, 329, 342, 350, 361, 385, 415, 452, 490, 513, 531, 544, 553, 588, 608, 626, 668, 673, 682, 714, 728, 745, 753, 790, 803, 831, 834, 882, 929, 955, 962, 973, 985, 992, 1007, 1026, 1028, 1036, 1046, 1069, 1091, 1115, 1121, 1131, 1143, 1144, 1182, 1186, 1186, 1193, 1225, 1228, 1244, 1248, 1258, 1262, 1270, 1293, 1305, 1319, 1339, 1350, 1390, 1394, 1397, 1412, 1423, 1426, 1453, 1477, 1484, 1494, 1495, 1498, 1505, 1509, 1517, 1520, 1520, 1523, 1548, 1602, 3001, 3017, 3051, 3066, 3080, 3093, 3096, 3109, 3122, 3127, 3131, 3147, 3151, 3152, 3153, 3160, 3173, 3280, 3626, 3710
Zero-point energy: 907 kJ/mol
Entropy at 298.15 K (vibrations below 60 cm^-1 counted as 60): 653.5 J/(mol K)
Rotational constants (GHz): 0.375, 0.216, 0.182

**CC[C@](C)(Oc1nnc[nH]1)[C@@]1(OC(F)(F)F)CC[C@@H]1[C@H](O)OC, C13H20F3N3O4**

Frequencies (harmonic, cm-1): 36, 44, 52, 62, 81, 85, 91, 102, 116, 120, 133, 159, 164, 182, 204, 208, 237, 244, 268, 290, 300, 314, 336, 340, 369, 374, 384, 410, 457, 464, 485, 505, 539, 566, 584, 615, 627, 655, 677, 689, 724, 739, 746, 780, 804, 825, 840, 861, 888, 912, 929, 952, 968, 987, 1011, 1016, 1023, 1028, 1036, 1064, 1074, 1081, 1108, 1125, 1132, 1141, 1160, 1172, 1187, 1191, 1195, 1215, 1228, 1230, 1241, 1247, 1258, 1281, 1283, 1299, 1310, 1321, 1341, 1369, 1386, 1402, 1420, 1423, 1428, 1445, 1445, 1478, 1482, 1486, 1490, 1500, 1506, 1507, 1514, 1522, 1525, 1538, 1595, 3023, 3053, 3056, 3060, 3061, 3089, 3092, 3099, 3101, 3109, 3127, 3140, 3144, 3147, 3157, 3169, 3176, 3275, 3549, 3785
Zero-point energy: 906 kJ/mol
Entropy at 298.15 K (vibrations below 60 cm^-1 counted as 60): 658.1 J/(mol K)
Rotational constants (GHz): 0.311, 0.227, 0.218

**C=CCCN(C=O)Cc1ccc(N)cc1, C12H16N2O**

Frequencies (harmonic, cm-1): 19, 27, 42, 47, 76, 99, 156, 192, 245, 271, 283, 307, 344, 346, 379, 408, 416, 422, 498, 508, 555, 618, 644, 649, 697, 744, 785, 816, 832, 846, 857, 860, 933, 947, 960, 973, 988, 992, 1021, 1026, 1033, 1048, 1094, 1135, 1144, 1197, 1221, 1227, 1241, 1262, 1307, 1307, 1325, 1329, 1356, 1363, 1386, 1400, 1431, 1459, 1468, 1476, 1484, 1491, 1503, 1561, 1636, 1658, 1676, 1695, 1742, 2979, 3024, 3031, 3055, 3072, 3077, 3129, 3137, 3153, 3164, 3167, 3182, 3184, 3232, 3569, 3672
Zero-point energy: 690 kJ/mol
Entropy at 298.15 K (vibrations below 60 cm^-1 counted as 60): 515.1 J/(mol K)
Rotational constants (GHz): 1.198, 0.305, 0.269

**O/C(=C/S)COC(F)(F)F, C4H5F3O2S**

Frequencies (harmonic, cm-1): 24, 45, 112, 135, 194, 206, 214, 260, 424, 433, 438, 447, 469, 536, 627, 647, 694, 814, 829, 909, 941, 964, 1035, 1080, 1202, 1211, 1267, 1275, 1280, 1311, 1385, 1426, 1514, 1722, 2686, 3065, 3149, 3196, 3799
Zero-point energy: 251 kJ/mol
Entropy at 298.15 K (vibrations below 60 cm^-1 counted as 60): 427.1 J/(mol K)
Rotational constants (GHz): 2.114, 0.534, 0.466